## Isomers, calculated (gas phase, 298.15 K)

### C5H10N3OPS (±2 kJ/mol)

isomer	relative enthalpy (kJ/mol)
Cc1nnc(NOP(C)C)s1	119.4
CSc1nn(P(C)C)nc1O	22.1
CP(C)OCCc1nnsn1	0.0

### C9H10FN5O (±3 kJ/mol)

isomer	relative enthalpy (kJ/mol)
FCOc1cc(NCc2cnnnc2)c[nH]1	150.6
Fc1n[nH]c(OCn2ncc3c2CCC3)n1	0.0

### C9H14OSi (±2 kJ/mol)

isomer	relative enthalpy (kJ/mol)
CC(=O)C[C@@H]1C=C[C@H]([SiH3])C=C1	311.9
CO[SiH2]CCc1ccccc1	131.8
C[Si](C)(C)Oc1ccccc1	0.0

### C8H15NOS (±0.9 kJ/mol)

isomer	relative enthalpy (kJ/mol)
OC[C@H]1C[C@H]2SCC[C@H]2CN1	11.5
OC[C@H]1C[C@@H]2SCC[C@H]2CN1	7.9
OC[C@H]1C[C@H]2SCC[C@@H]2CN1	2.5
OC[C@H]1C[C@@H]2SCC[C@@H]2CN1	0.0

### C10H14N4 (±3 kJ/mol)

isomer	relative enthalpy (kJ/mol)
C(=C\N1CCCNC1)/c1cccnn1	194.6
c1ccc(/N=N/C2NCCCN2)cc1	166.2
C(=N\c1cncnn1)/C1CCCCC1	151.9
CN(C)c1c[nH]c2cc(NN)ccc12	143.2
c1nnc2c(n1)CC[C@H]1CCNC[C@H]21	97.1
NC[C@]12CCC[C@H]1c1nccnc1N2	0.0

### C9H15NOSi (±0.9 kJ/mol)

isomer	relative enthalpy (kJ/mol)
C#CCCC(=O)/N=C/[Si](C)(C)C	0.3
C#CCCC(=O)/N=C\[Si](C)(C)C	0.0

### C12H14ClN3O2 (±1.2 kJ/mol)

isomer	relative enthalpy (kJ/mol)
CO[C@](Cl)(C[C@H](C)c1ccccc1)c1nnon1	3.6
CO[C@](Cl)(C[C@@H](C)c1ccccc1)c1nnon1	0.0

### C15H16N4O (±1.3 kJ/mol)

isomer	relative enthalpy (kJ/mol)
NNc1cc(N)cc(/C=C(\C=N/O)c2ccccc2)c1	15.9
NNc1cc(N)cc(/C=C(/C=N\O)c2ccccc2)c1	15.6
NNc1cc(N)cc(/C=C(\C=N\O)c2ccccc2)c1	7.3
NNc1cc(N)cc(/C=C(/C=N/O)c2ccccc2)c1	0.0